Effects of one substituent (calculated, gas phase, 298.15 K, ±3 kJ/mol):

Bond dissociation enthalpy

| substituent | molecule | product | bond dissociation enthalpy (kJ/mol) |
| --- | --- | --- | --- |
| vinyl | C=CCOC(=O)c1cccc(C(=O)OC)c1 | C=C[CH]OC(=O)c1cccc(C(=O)OC)c1 + [H] | 348 |
| acetyl | COC(=O)c1cccc(C(=O)OCC(C)=O)c1 | COC(=O)c1cccc(C(=O)O[CH]C(C)=O)c1 + [H] | 375 |
| methyl | CCOC(=O)c1cccc(C(=O)OC)c1 | C[CH]OC(=O)c1cccc(C(=O)OC)c1 + [H] | 409 |
| hydroxy | COC(=O)c1cccc(C(=O)OCO)c1 | COC(=O)c1cccc(C(=O)O[CH]O)c1 + [H] | 410 |
| chloro | COC(=O)c1cccc(C(=O)OCCl)c1 | COC(=O)c1cccc(C(=O)O[CH]Cl)c1 + [H] | 411 |
| tert-butyl | COC(=O)c1cccc(C(=O)OCC(C)(C)C)c1 | COC(=O)c1cccc(C(=O)O[CH]C(C)(C)C)c1 + [H] | 413 |
| H | COC(=O)c1cccc(C(=O)OC)c1 | [CH2]OC(=O)c1cccc(C(=O)OC)c1 + [H] | 415 |
| bromo | COC(=O)c1cccc(C(=O)OCBr)c1 | COC(=O)c1cccc(C(=O)O[CH]Br)c1 + [H] | 416 |

| substituent | molecule | product | bond dissociation enthalpy (kJ/mol) |
| --- | --- | --- | --- |
| ethyl | CCc1cccc([N+](=O)[O-])c1 | CCc1cc[c]c([N+](=O)[O-])c1 + [H] | 484 |
| tert-butyl | CC(C)(C)c1cccc([N+](=O)[O-])c1 | CC(C)(C)c1cc[c]c([N+](=O)[O-])c1 + [H] | 485 |
| phenyl | O=[N+]([O-])c1cccc(-c2ccccc2)c1 | O=[N+]([O-])c1[c]ccc(-c2ccccc2)c1 + [H] | 485 |
| methylsulfonyl | CS(=O)(=O)c1cccc([N+](=O)[O-])c1 | CS(=O)(=O)c1cc[c]c([N+](=O)[O-])c1 + [H] | 485 |
| bromo | O=[N+]([O-])c1cccc(Br)c1 | O=[N+]([O-])c1[c]ccc(Br)c1 + [H] | 486 |
| nitro | O=[N+]([O-])c1cccc([N+](=O)[O-])c1 | O=[N+]([O-])c1[c]ccc([N+](=O)[O-])c1 + [H] | 486 |
| mercapto | O=[N+]([O-])c1cccc(S)c1 | O=[N+]([O-])c1[c]ccc(S)c1 + [H] | 486 |
| acetamido | CC(=O)Nc1cccc([N+](=O)[O-])c1 | CC(=O)Nc1cc[c]c([N+](=O)[O-])c1 + [H] | 486 |

Deprotonation enthalpy

| substituent | molecule | product | deprotonation enthalpy (kJ/mol) |
| --- | --- | --- | --- |
| carboxy | NC(C(=O)O)C(=O)NC[N+](=O)[O-] | N[C-](C(=O)O)C(=O)NC[N+](=O)[O-] | 1379 |
| cyano | N#CC(N)C(=O)NC[N+](=O)[O-] | N#C[C-](N)C(=O)NC[N+](=O)[O-] | 1394 |
| methylsulfonyl | CS(=O)(=O)C(N)C(=O)NC[N+](=O)[O-] | CS(=O)(=O)[C-](N)C(=O)NC[N+](=O)[O-] | 1411 |
| mercapto | NC(S)C(=O)NC[N+](=O)[O-] | N[C-](S)C(=O)NC[N+](=O)[O-] | 1471 |
| hydroxymethyl | NC(CO)C(=O)NC[N+](=O)[O-] | N[C-](CO)C(=O)NC[N+](=O)[O-] | 1493 |
| acetoxy | CC(=O)OC(N)C(=O)NC[N+](=O)[O-] | CC(=O)O[C-](N)C(=O)NC[N+](=O)[O-] | 1506 |
| H | NCC(=O)NC[N+](=O)[O-] | N[CH-]C(=O)NC[N+](=O)[O-] | 1522 |
| amino | NC(N)C(=O)NC[N+](=O)[O-] | N[C-](N)C(=O)NC[N+](=O)[O-] | 1523 |